Enthalpies of isomers, computed (gas phase, 298.15 K)

C10H12FNO (±0.6 kcal/mol):

isomer,enthalpy above the lowest of these (kcal/mol)
NC(=O)CCCc1ccc(F)cc1,0.0
CO/C(C)=N/Cc1ccc(F)cc1,29.2
C/N=C(\Cc1ccc(F)cc1)OC,31.2
C/N=C(\F)Cc1ccc(OC)cc1,32.1

C8H15NO (±0.2 kcal/mol):

isomer,enthalpy above the lowest of these (kcal/mol)
OCC[N@@]1[C@@H]2CCCC[C@@H]21,0.0
OCC[N@]1[C@@H]2CCCC[C@@H]21,6.5
OCCN1[C@@H]2CCCC[C@H]21,37.3

C8H11NO2 (±0.2 kcal/mol):

isomer,enthalpy above the lowest of these (kcal/mol)
CC#CCC(=O)/N=C/COC,0.0
CC#CCC(=O)/N=C\COC,0.2

C12H20N4O2 (±0.8 kcal/mol):

isomer,enthalpy above the lowest of these (kcal/mol)
N[C@@H](CN1CCC(C(=O)O)CC1)Cn1ccnc1,0.0
C[C@@H]1CCCCCC[C@H]1NC(=O)Nc1conn1,34.3
c1nnoc1NC[C@@H]1CCN[C@@H]2CCCCO[C@@H]12,55.2
C#CN1CCNC[C@@H](NC(=O)[C@@H]2NCCCO2)C1,64.3
CN(C)C1(NOCC(=O)n2cccn2)CCCC1,69.5
CCO[C@@H]1CCC[C@@H]1/C=N/CN(C)c1cnno1,71.6

C9H10N2O4 (±0.2 kcal/mol):

isomer,enthalpy above the lowest of these (kcal/mol)
O=C(O)c1cc(/C(CCO)=N/O)ccn1,0.0
O=C(O)c1cc(/C(CCO)=N\O)ccn1,2.0

C7H10O6 (±0.6 kcal/mol):

isomer,enthalpy above the lowest of these (kcal/mol)
COC(=O)[C@@H](CCC(=O)O)C(=O)O,0.0
CC(=O)OC[C@@H](OC(C)=O)C(=O)O,5.0
COC(=O)C[C@@H](OC(C)=O)C(=O)O,7.2
CC(=O)COC(=O)[C@@H](O)OC(C)=O,22.1
CC(=O)OCOC(=O)[C@@H](O)C(C)=O,23.3
COC(=O)COC(=O)OCC(C)=O,27.1
COC(=O)COC(=O)[C@@H](O)C(C)=O,28.1
COC(=O)[C@@H](O)C(=O)OCC(C)=O,30.3
COC(=O)COC(=O)OC[C@@H]1CO1,55.1
COC(=O)[C@@H]1CO[C@@H](C(=O)OO)C1,86.8